**Calculated conformers (gas phase, atoms numbered as in the SMILES, hydrogens last, ±0.4 kJ/mol)**

**CC(C)(C)Nc1nc(S(C)(=O)=O)c(S)n1C(N)=O**

| conformer | shape | energy above the lowest (kJ/mol) |
| --- | --- | --- |
| 1 | C1-C2-N5-C6 -66°; C2-N5-C6-N7 11°; N7-C8-S9-C10 59°; C8-C13-S14-H32 -9°; C13-N15-C16-N17 -15°; hydrogen bond N5-H···O18 1.91 Å | 0.0 |
| 2 | C1-C2-N5-C6 -57°; C2-N5-C6-N7 -9°; N7-C8-S9-C10 -54°; C8-C13-S14-H32 -14°; C13-N15-C16-N17 -18°; hydrogen bond N5-H···O18 1.92 Å | 0.2 |
| 3 | C1-C2-N5-C6 72°; C2-N5-C6-N7 -81°; N7-C8-S9-C10 59°; C8-C13-S14-H32 -2°; C13-N15-C16-N17 -161° | 9.7 |

**CC(C)(C)Nc1ncc(F)cc1O**

| conformer | shape | energy above the lowest (kJ/mol) |
| --- | --- | --- |
| 1 | C1-C2-N5-C6 -178°; C2-N5-C6-N7 -81°; C11-C12-O13-H26 -173° | 0.0 |
| 2 | C1-C2-N5-C6 -55°; C2-N5-C6-N7 -14°; C11-C12-O13-H26 2° | 3.8 |
| 3 | C1-C2-N5-C6 17°; C2-N5-C6-N7 -124°; C11-C12-O13-H26 -3° | 26.7 |

**CC(C)(C)Nc1nscc1S(N)(=O)=O**

| conformer | shape | energy above the lowest (kJ/mol) |
| --- | --- | --- |
| 1 | C1-C2-N5-C6 57°; C2-N5-C6-N7 12°; C9-C10-S11-N12 106°; C10-S11-N12-H26 -68°; hydrogen bond N5-H···O14 2.11 Å | 0.0 |
| 2 | C1-C2-N5-C6 -176°; C2-N5-C6-N7 -11°; C9-C10-S11-N12 -102°; C10-S11-N12-H26 -126°; hydrogen bond N5-H···O13 2.12 Å | 3.8 |
| 3 | C1-C2-N5-C6 -66°; C2-N5-C6-N7 9°; C9-C10-S11-N12 -39°; C10-S11-N12-H26 141°; hydrogen bond N5-H···O13 2.02 Å | 10.2 |
| 4 | C1-C2-N5-C6 61°; C2-N5-C6-N7 2°; C9-C10-S11-N12 -55°; C10-S11-N12-H26 -92°; hydrogen bond N5-H···O13 1.98 Å | 10.9 |

**CC(C)(C)OB(O)[C@](C)(CO)C1CCCC1**

| conformer | shape | energy above the lowest (kJ/mol) |
| --- | --- | --- |
| 1 | C1-C2-O5-B6 62°; C2-O5-B6-O7 0°; O5-B6-O7-H26 175°; O5-B6-C8-C9 -81°; B6-C8-C10-O11 54°; hydrogen bond O7-H···O11 1.86 Å | 0.0 |
| 2 | C1-C2-O5-B6 -179°; C2-O5-B6-O7 -2°; O5-B6-O7-H26 179°; O5-B6-C8-C9 -87°; B6-C8-C10-O11 53°; hydrogen bond O7-H···O11 1.82 Å | 4.8 |
| 3 | C1-C2-O5-B6 -60°; C2-O5-B6-O7 -3°; O5-B6-O7-H26 -179°; O5-B6-C8-C9 173°; B6-C8-C10-O11 -177° | 10.5 |
| 4 | C1-C2-O5-B6 -68°; C2-O5-B6-O7 8°; O5-B6-O7-H26 -1°; O5-B6-C8-C9 179°; B6-C8-C10-O11 50° | 21.6 |
| 5 | C1-C2-O5-B6 178°; C2-O5-B6-O7 1°; O5-B6-O7-H26 -2°; O5-B6-C8-C9 166°; B6-C8-C10-O11 59° | 24.2 |